# Calculated electron affinities of radicals (gas phase, 298.15 K, ±2 kJ/mol)

| radical | anion | electron affinity (kJ/mol) |
| --- | --- | --- |
| O=C([CH]F)Nc1cccc(Cc2ccccc2)c1 | O=C([CH-]F)Nc1cccc(Cc2ccccc2)c1 | 181.2 |
| O=C(CF)[N]c1cccc(Cc2ccccc2)c1 | O=C(CF)[N-]c1cccc(Cc2ccccc2)c1 | 289.2 |
| O=C([CH]F)Nc1cccc(Cl)c1 | O=C([CH-]F)Nc1cccc(Cl)c1 | 193.4 |
| O=C(CF)[N]c1cccc(Cl)c1 | O=C(CF)[N-]c1cccc(Cl)c1 | 318.1 |
| O=C([CH]F)Nc1cccc(O)c1 | O=C([CH-]F)Nc1cccc(O)c1 | 184.0 |
| O=C(CF)[N]c1cccc(O)c1 | O=C(CF)[N-]c1cccc(O)c1 | 298.6 |
| [O]c1cccc(NC(=O)CF)c1 | O=C(CF)Nc1cccc([O-])c1 | 245.7 |
| O=C([CH]O)Nc1cccc(Br)c1 | O=C([CH-]O)Nc1cccc(Br)c1 | 152.6 |
| O=C(CO)[N]c1cccc(Br)c1 | O=C(CO)[N-]c1cccc(Br)c1 | 321.5 |
| O=C([CH]O)Nc1cccc(C(=O)O)c1 | O=C([CH-]O)Nc1cccc(C(=O)O)c1 | 153.8 |
| O=C(CO)[N]c1cccc(C(=O)O)c1 | O=C(CO)[N-]c1cccc(C(=O)O)c1 | 322.6 |
| [O]C(=O)c1cccc(NC(=O)CO)c1 | O=C(CO)Nc1cccc(C(=O)[O-])c1 | 374.0 |
| O=C([CH]O)Nc1cccc(C2CC2)c1 | O=C([CH-]O)Nc1cccc(C2CC2)c1 | 136.5 |
| [O]CC(=O)Nc1cccc(C2CC2)c1 | O=C(C[O-])Nc1cccc(C2CC2)c1 | 283.1 |
| O=C(CO)[N]c1cccc(C2CC2)c1 | O=C(CO)[N-]c1cccc(C2CC2)c1 | 302.0 |
| O=C([CH]O)Nc1cccc(Cc2ccccc2)c1 | O=C([CH-]O)Nc1cccc(Cc2ccccc2)c1 | 138.8 |
| O=C(CO)[N]c1cccc(Cc2ccccc2)c1 | O=C(CO)[N-]c1cccc(Cc2ccccc2)c1 | 298.5 |
| O=C([CH]O)Nc1cccc(F)c1 | O=C([CH-]O)Nc1cccc(F)c1 | 149.1 |
| O=C(CO)[N]c1cccc(F)c1 | O=C(CO)[N-]c1cccc(F)c1 | 314.7 |
| O=C([CH]O)Nc1cccc([N+](=O)[O-])c1 | O=C([CH-]O)Nc1cccc([N+](=O)[O-])c1 | 174.8 |
| O=C(CO)[N]c1cccc([N+](=O)[O-])c1 | O=C(CO)[N-]c1cccc([N+](=O)[O-])c1 | 348.3 |
| O=C([CH]O)Nc1ccccc1 | O=C([CH-]O)Nc1ccccc1 | 135.5 |
| [O]CC(=O)Nc1ccccc1 | O=C(C[O-])Nc1ccccc1 | 284.4 |
| O=C(CO)[N]c1ccccc1 | O=C(CO)[N-]c1ccccc1 | 293.5 |
| O=C([CH]S)Nc1cccc(-c2ccccc2)c1 | O=C([CH-]S)Nc1cccc(-c2ccccc2)c1 | 205.9 |
| O=C(C[S])Nc1cccc(-c2ccccc2)c1 | O=C(C[S-])Nc1cccc(-c2ccccc2)c1 | 281.8 |
| O=C(CS)[N]c1cccc(-c2ccccc2)c1 | O=C(CS)[N-]c1cccc(-c2ccccc2)c1 | 298.6 |
| O=C([CH]S)Nc1cccc(C(F)(F)F)c1 | O=C([CH-]S)Nc1cccc(C(F)(F)F)c1 | 213.5 |
| O=C(C[S])Nc1cccc(C(F)(F)F)c1 | O=C(C[S-])Nc1cccc(C(F)(F)F)c1 | 295.7 |
| O=C(CS)[N]c1cccc(C(F)(F)F)c1 | O=C(CS)[N-]c1cccc(C(F)(F)F)c1 | 323.8 |